**Bonds broken and formed (computed, gas phase, 298.15 K, bond dissociation enthalpies in kcal/mol, ±0.5 kcal/mol)**

COP(=O)(C=CCO)OC + C (methane) → CCC=CP(=O)(OC)OC + O (water); broken C-O in COP(=O)(C=CCO)OC 81.0, C-H in C (methane) 104.7; formed C-C in CCC=CP(=O)(OC)OC 75.6, O-H in O (water) 118.6; ΔH 185.7 - 194.2 = -8.5 kcal/mol

NC(=O)C1COCO1 + Br (hydrogen bromide) → NBr + O=CC1COCO1; broken N-C in NC(=O)C1COCO1 102.7, Br-H in Br (hydrogen bromide) 87.2; formed N-Br in NBr 52.1, C-H in O=CC1COCO1 90.2; ΔH 189.9 - 142.3 = 47.6 kcal/mol